## Computed vibrations (isolated molecules, harmonic)

### CC(=O)C[SiH2]OCC(C)(C)C, C8H18O2Si

Vibrational wavenumbers, cm⁻¹: 22, 41, 50, 84, 94, 114, 138, 156, 212, 228, 264, 267, 313, 325, 336, 380, 400, 409, 487, 501, 525, 605, 680, 747, 771, 803, 827, 858, 923, 941, 948, 957, 959, 961, 967, 984, 1030, 1058, 1086, 1124, 1126, 1173, 1248, 1261, 1266, 1309, 1342, 1398, 1399, 1403, 1414, 1439, 1445, 1473, 1485, 1487, 1493, 1496, 1502, 1513, 1518, 1529, 1758, 2233, 2269, 3000, 3024, 3027, 3032, 3040, 3045, 3058, 3097, 3100, 3106, 3109, 3110, 3116, 3118, 3121, 3165
Zero-point energy: 6.746 eV
Entropy at 298.15 K (vibrations below 60 cm^-1 counted as 60): 507.3 J/(mol K)
Rotational constants (GHz): 1.411, 0.575, 0.488

### CC(=O)C[SiH2]OCC(N)=O, C5H11NO3Si

Vibrational wavenumbers, cm⁻¹: 32, 44, 62, 94, 100, 132, 146, 170, 246, 283, 378, 440, 454, 502, 528, 533, 557, 608, 709, 712, 736, 784, 838, 843, 878, 931, 964, 995, 1030, 1034, 1098, 1132, 1163, 1166, 1271, 1286, 1380, 1397, 1421, 1446, 1473, 1486, 1491, 1627, 1751, 1767, 2230, 2253, 3040, 3042, 3056, 3108, 3111, 3121, 3167, 3563, 3715
Zero-point energy: 4.434 eV
Entropy at 298.15 K (vibrations below 60 cm^-1 counted as 60): 465.9 J/(mol K)
Rotational constants (GHz): 1.805, 0.669, 0.535